# Conformers of OCC/C=C/C=C/[SiH3], calculated (isolated molecules, atoms numbered as in the SMILES, hydrogens last, ±0.004 eV)

{"conformer": "1", "shape": "H9-O1-C2-C3 -52°; O1-C2-C3-C4 64°; C2-C3-C4-C5 -105°; C4-C5-C6-C7 -180°", "relative_energy_ev": 0.000}
{"conformer": "2", "shape": "H9-O1-C2-C3 177°; O1-C2-C3-C4 -63°; C2-C3-C4-C5 -119°; C4-C5-C6-C7 -180°", "relative_energy_ev": 0.046}
{"conformer": "3", "shape": "H9-O1-C2-C3 65°; O1-C2-C3-C4 176°; C2-C3-C4-C5 115°; C4-C5-C6-C7 -179°", "relative_energy_ev": 0.060}
{"conformer": "4", "shape": "H9-O1-C2-C3 74°; O1-C2-C3-C4 -62°; C2-C3-C4-C5 -112°; C4-C5-C6-C7 180°", "relative_energy_ev": 0.060}
{"conformer": "5", "shape": "H9-O1-C2-C3 -180°; O1-C2-C3-C4 180°; C2-C3-C4-C5 0°; C4-C5-C6-C7 -180°", "relative_energy_ev": 0.080}